**Reaction enthalpies from bond strengths (calculated, isolated molecules, 298.15 K, bond dissociation enthalpies in kJ/mol, from a machine-learned potential, ±1.8 kJ/mol)**

CC(=O)C=O + ammonia (N) → NCC(=O)C=O + hydrogen ([H][H])
Broken: C-H in CC(=O)C=O 398.2, N-H in ammonia (N) 448.6
Formed: C-N in NCC(=O)C=O 328.7, H-H in hydrogen ([H][H]) 435.4
ΔH = 846.8 - 764.1 = 82.7 kJ/mol